Vibrations (calculated, gas phase, harmonic):

CC(C)c1cc(C(C)(C)C)ccc1[Si](C)(C)[C@H](N(C)C)[Si](C)(C)C, C21H41NSi2

Frequencies (harmonic, cm-1): 19, 28, 33, 50, 60, 79, 87, 93, 116, 120, 124, 139, 146, 155, 164, 166, 167, 172, 186, 187, 197, 213, 217, 222, 231, 234, 236, 240, 246, 254, 260, 265, 268, 278, 286, 291, 308, 323, 334, 340, 352, 367, 376, 400, 415, 434, 461, 474, 495, 502, 558, 601, 608, 646, 660, 679, 682, 690, 691, 699, 713, 742, 751, 758, 773, 803, 808, 814, 825, 843, 848, 862, 863, 870, 883, 886, 913, 932, 939, 946, 956, 961, 973, 985, 1034, 1047, 1054, 1054, 1070, 1071, 1094, 1118, 1134, 1145, 1165, 1175, 1188, 1193, 1234, 1244, 1245, 1279, 1283, 1284, 1286, 1289, 1293, 1293, 1294, 1328, 1336, 1344, 1379, 1398, 1399, 1399, 1418, 1428, 1432, 1439, 1456, 1457, 1459, 1461, 1465, 1466, 1469, 1471, 1474, 1479, 1482, 1487, 1490, 1493, 1493, 1494, 1496, 1505, 1507, 1509, 1510, 1512, 1515, 1522, 1524, 1528, 1586, 1646, 2957, 2965, 2981, 3021, 3022, 3024, 3026, 3027, 3027, 3027, 3029, 3031, 3036, 3057, 3064, 3071, 3095, 3098, 3099, 3101, 3102, 3102, 3106, 3107, 3107, 3108, 3108, 3111, 3114, 3116, 3118, 3120, 3120, 3121, 3124, 3124, 3126, 3137, 3166, 3184, 3203
Zero-point energy: 1508.4 kJ/mol
Entropy at 298.15 K (vibrations below 60 cm^-1 counted as 60): 821.2 J/(mol K)
Rotational constants (GHz): 0.322, 0.130, 0.120

CC(C)c1cc([C@H](C)/C=N/O)c2cncnc2c1C(C)C, C17H23N3O

Frequencies (harmonic, cm-1): 31, 33, 52, 68, 85, 99, 110, 151, 171, 178, 198, 201, 212, 228, 230, 246, 251, 256, 278, 289, 299, 307, 325, 361, 397, 408, 415, 441, 457, 468, 486, 517, 540, 589, 602, 631, 657, 690, 704, 728, 807, 843, 876, 900, 910, 931, 932, 937, 948, 951, 960, 970, 977, 981, 1000, 1011, 1045, 1065, 1097, 1115, 1139, 1141, 1147, 1159, 1181, 1192, 1204, 1229, 1263, 1272, 1286, 1303, 1330, 1349, 1350, 1358, 1377, 1385, 1392, 1402, 1409, 1411, 1415, 1422, 1432, 1439, 1440, 1480, 1488, 1493, 1498, 1501, 1504, 1506, 1510, 1514, 1516, 1521, 1527, 1600, 1633, 1647, 1701, 3028, 3033, 3034, 3035, 3040, 3058, 3066, 3093, 3099, 3102, 3102, 3109, 3110, 3115, 3116, 3117, 3130, 3144, 3150, 3180, 3184, 3220, 3842
Zero-point energy: 985.8 kJ/mol
Entropy at 298.15 K (vibrations below 60 cm^-1 counted as 60): 623.0 J/(mol K)
Rotational constants (GHz): 0.407, 0.238, 0.170

CC(C)c1cc([C@H](C)/C=N\O)c2cncnc2c1C(C)C, C17H23N3O

Frequencies (harmonic, cm-1): 34, 36, 56, 63, 83, 100, 106, 144, 176, 180, 195, 203, 217, 227, 230, 242, 248, 274, 289, 292, 301, 310, 333, 372, 416, 425, 436, 445, 462, 471, 512, 558, 588, 596, 615, 645, 677, 697, 718, 730, 814, 844, 876, 890, 900, 905, 913, 931, 935, 937, 955, 961, 977, 980, 992, 1017, 1045, 1065, 1097, 1114, 1138, 1141, 1147, 1158, 1171, 1192, 1204, 1230, 1264, 1282, 1290, 1329, 1332, 1349, 1351, 1361, 1378, 1385, 1392, 1395, 1402, 1409, 1411, 1416, 1422, 1436, 1440, 1480, 1488, 1493, 1498, 1501, 1505, 1506, 1510, 1513, 1515, 1521, 1527, 1600, 1633, 1648, 1705, 3028, 3032, 3034, 3034, 3040, 3056, 3093, 3096, 3099, 3101, 3102, 3110, 3116, 3118, 3119, 3129, 3144, 3150, 3162, 3173, 3181, 3220, 3841
Zero-point energy: 987.5 kJ/mol
Entropy at 298.15 K (vibrations below 60 cm^-1 counted as 60): 620.5 J/(mol K)
Rotational constants (GHz): 0.425, 0.245, 0.170

CC(C)c1cc([C@H](OC=O)c2cn[nH]c2N)on1, C11H14N4O3

Frequencies (harmonic, cm-1): 20, 38, 49, 65, 81, 110, 140, 147, 174, 205, 230, 237, 257, 270, 286, 299, 324, 332, 382, 421, 457, 464, 486, 490, 644, 664, 672, 701, 713, 730, 742, 779, 811, 841, 856, 897, 904, 914, 937, 946, 956, 979, 1006, 1028, 1050, 1066, 1093, 1125, 1142, 1162, 1184, 1200, 1231, 1249, 1321, 1333, 1347, 1352, 1355, 1383, 1400, 1405, 1405, 1423, 1462, 1474, 1494, 1498, 1508, 1514, 1541, 1578, 1636, 1660, 1677, 1758, 3034, 3036, 3065, 3089, 3091, 3107, 3114, 3124, 3125, 3264, 3270, 3512, 3633, 3683
Zero-point energy: 669.1 kJ/mol
Entropy at 298.15 K (vibrations below 60 cm^-1 counted as 60): 555.8 J/(mol K)
Rotational constants (GHz): 0.732, 0.235, 0.208

CC(C)c1cc(CCc2ccccc2)ccc1Oc1nnc[nH]1, C19H21N3O

Frequencies (harmonic, cm-1): 11, 31, 35, 42, 60, 64, 76, 94, 116, 123, 182, 187, 236, 245, 265, 288, 306, 319, 340, 347, 368, 411, 416, 430, 481, 484, 502, 538, 553, 570, 575, 628, 649, 667, 703, 712, 718, 722, 763, 776, 782, 813, 824, 845, 860, 878, 900, 918, 934, 935, 959, 960, 964, 972, 976, 987, 1006, 1017, 1019, 1022, 1048, 1061, 1094, 1096, 1101, 1109, 1142, 1154, 1166, 1174, 1199, 1203, 1219, 1222, 1235, 1248, 1269, 1309, 1316, 1328, 1344, 1347, 1365, 1374, 1385, 1388, 1402, 1421, 1457, 1471, 1487, 1489, 1492, 1496, 1496, 1508, 1514, 1532, 1535, 1553, 1608, 1631, 1638, 1653, 1662, 3030, 3032, 3037, 3041, 3061, 3082, 3094, 3102, 3110, 3114, 3129, 3160, 3168, 3173, 3173, 3182, 3193, 3204, 3205, 3276, 3676
Zero-point energy: 961.7 kJ/mol
Entropy at 298.15 K (vibrations below 60 cm^-1 counted as 60): 622.7 J/(mol K)
Rotational constants (GHz): 0.395, 0.198, 0.177

CC(C)c1cc(CN)c2cccc(S(C)(=O)=O)c2c1, C15H19NO2S

Frequencies (harmonic, cm-1): 36, 45, 64, 77, 109, 111, 126, 173, 189, 195, 210, 229, 241, 251, 262, 269, 289, 300, 322, 353, 368, 380, 426, 466, 488, 515, 536, 547, 549, 562, 597, 658, 685, 700, 763, 772, 822, 832, 853, 856, 898, 910, 926, 936, 955, 965, 974, 976, 978, 999, 1006, 1058, 1072, 1101, 1125, 1139, 1172, 1175, 1185, 1191, 1212, 1245, 1248, 1291, 1304, 1346, 1351, 1352, 1369, 1373, 1402, 1403, 1413, 1423, 1442, 1458, 1464, 1468, 1478, 1493, 1497, 1509, 1517, 1528, 1543, 1620, 1644, 1656, 1671, 3005, 3031, 3034, 3041, 3059, 3060, 3104, 3110, 3115, 3120, 3163, 3165, 3174, 3197, 3210, 3216, 3224, 3497, 3586
Zero-point energy: 830.2 kJ/mol
Entropy at 298.15 K (vibrations below 60 cm^-1 counted as 60): 579.2 J/(mol K)
Rotational constants (GHz): 0.435, 0.278, 0.187